Computed bond strengths (isolated molecules, 298.15 K, some bonds left out, ±0.5 kcal/mol)

C=CS(=O)(=O)CCC1CCC1

bond: radicals formed | bond dissociation enthalpy (kcal/mol)
C-S: C=C[S](=O)=O + [CH2]CC1CCC1 | 72.7
C-S: vinyl radical, [CH]=C + O=[S](=O)CCC1CCC1 | 79.4
C-C: [CH2]CS(=O)(=O)C=C + [CH]1CCC1 | 90.3
C-C: [CH2]S(=O)(=O)C=C + [CH2]C1CCC1 | 92.2
C-H: C=CS(=O)(=O)C[CH]C1CCC1 + hydrogen atom, [H] | 97.6
C-H: C=CS(=O)(=O)CC[C]1CCC1 + hydrogen atom, [H] | 98.8
C-H: C=CS(=O)(=O)[CH]CC1CCC1 + hydrogen atom, [H] | 100.1
C-H: C=CS(=O)(=O)CCC1C[CH]C1 + hydrogen atom, [H] | 100.1
C-H: C=CS(=O)(=O)CCC1[CH]CC1 + hydrogen atom, [H] | 100.5
C-H: [CH]=CS(=O)(=O)CCC1CCC1 + hydrogen atom, [H] | 110.9
C-H: C=[C]S(=O)(=O)CCC1CCC1 + hydrogen atom, [H] | 111.1

Fc1ccc(CCBr)cc1

C-Br: [CH2]Cc1ccc(F)cc1 + bromine atom, [Br] | 71.6
C-C: [CH2]c1ccc(F)cc1 + [CH2]Br | 77.9
C-H: Fc1ccc([CH]CBr)cc1 + hydrogen atom, [H] | 86.9
C-H: Fc1ccc(C[CH]Br)cc1 + hydrogen atom, [H] | 99.3
C-C: Fc1cc[c]cc1 + [CH2]CBr | 101.4
C-H: Fc1c[c]c(CCBr)cc1 + hydrogen atom, [H] | 113.0
C-H: Fc1[c]cc(CCBr)cc1 + hydrogen atom, [H] | 115.2
C-F: fluorine atom, [F] + BrCCc1cc[c]cc1 | 126.5

C#Cc1cnccc1S

S-H: C#Cc1cnccc1[S] + hydrogen atom, [H] | 86.2
C-S: C#Cc1[c]ccnc1 + sulfanyl radical, [SH] | 90.5
C-H: C#Cc1[c]nccc1S + hydrogen atom, [H] | 108.0
C-H: C#Cc1cn[c]cc1S + hydrogen atom, [H] | 108.0
C-H: C#Cc1cnc[c]c1S + hydrogen atom, [H] | 113.9
C-H: [C]#Cc1cnccc1S + hydrogen atom, [H] | 129.9
C-C: [C]#C + Sc1[c]cncc1 | 141.4

CP(C)C(N)(O)CC(=O)O

C-P: C[P]C + N[C](O)CC(=O)O | 64.1
C-P: methyl radical, [CH3] + C[P]C(N)(O)CC(=O)O | 75.2
C-C: CP(C)[C](N)O + [CH2]C(=O)O | 79.3
C-N: CP(C)[C](O)CC(=O)O + amino radical, [NH2] | 84.0
C-O: CP(C)[C](N)CC(=O)O + hydroxyl radical, [OH] | 89.1
C-H: CP(C)C(N)(O)[CH]C(=O)O + hydrogen atom, [H] | 92.0
C-C: [CH2]C(N)(O)P(C)C + O=[C]O | 92.4
C-H: [CH2]P(C)C(N)(O)CC(=O)O + hydrogen atom, [H] | 96.8
N-H: CP(C)C([NH])(O)CC(=O)O + hydrogen atom, [H] | 98.2
C-O: CP(C)C(N)(O)C[C]=O + hydroxyl radical, [OH] | 110.1
O-H: CP(C)C(N)(O)CC([O])=O + hydrogen atom, [H] | 111.4

O=C(O)N1CCN(C(=O)O)CC1

C-H: O=C(O)N1[CH]CN(C(=O)O)CC1 + hydrogen atom, [H] | 95.0
C-N: O=[C]O + O=C(O)N1CC[N]CC1 | 97.0
C-O: O=[C]N1CCN(C(=O)O)CC1 + hydroxyl radical, [OH] | 108.1
O-H: [O]C(=O)N1CCN(C(=O)O)CC1 + hydrogen atom, [H] | 108.6

CCOC1CNCC1OC(F)(F)F

C-O: ethyl radical, [CH2]C + [O]C1CNCC1OC(F)(F)F | 85.1
C-O: CC[O] + FC(F)(F)OC1[CH]CNC1 | 85.3
C-C: methyl radical, [CH3] + [CH2]OC1CNCC1OC(F)(F)F | 87.1
C-H: CCOC1CN[CH]C1OC(F)(F)F + hydrogen atom, [H] | 90.3
N-H: CCOC1C[N]CC1OC(F)(F)F + hydrogen atom, [H] | 93.3
C-H: CCOC1[CH]NCC1OC(F)(F)F + hydrogen atom, [H] | 93.4
C-H: CCO[C]1CNCC1OC(F)(F)F + hydrogen atom, [H] | 94.5
C-H: C[CH]OC1CNCC1OC(F)(F)F + hydrogen atom, [H] | 94.9
C-O: CCOC1[CH]CNC1 + [O]C(F)(F)F | 98.2
C-H: CCOC1CNC[C]1OC(F)(F)F + hydrogen atom, [H] | 98.7
C-O: CCOC1CNCC1[O] + F[C](F)F | 101.5
C-H: [CH2]COC1CNCC1OC(F)(F)F + hydrogen atom, [H] | 102.7
C-F: CCOC1CNCC1O[C](F)F + fluorine atom, [F] | 128.3

C=CC1CCCCC1C

C-H: C=C[C]1CCCCC1C + hydrogen atom, [H] | 84.8
C-C: C=CC1[CH]CCCC1 + methyl radical, [CH3] | 89.4
C-H: C=CC1CCCC[C]1C + hydrogen atom, [H] | 97.8
C-H: C=CC1C[CH]CCC1C + hydrogen atom, [H] | 99.0
C-H: C=CC1CC[CH]CC1C + hydrogen atom, [H] | 99.0
C-H: C=CC1CCC[CH]C1C + hydrogen atom, [H] | 99.1
C-H: C=CC1[CH]CCCC1C + hydrogen atom, [H] | 99.2
C-C: vinyl radical, [CH]=C + CC1[CH]CCCC1 | 99.8
C-H: [CH2]C1CCCCC1C=C + hydrogen atom, [H] | 101.6
C-H: C=[C]C1CCCCC1C + hydrogen atom, [H] | 107.7
C-H: [CH]=CC1CCCCC1C + hydrogen atom, [H] | 111.0

C#CCC(O)CCC=C

C-C: C#CCC([CH2])O + allyl radical, [CH2]C=C | 76.2
C-C: C#C[CH2] + C=CCC[CH]O | 76.6
C-H: C#CCC(O)C[CH]C=C + hydrogen atom, [H] | 85.1
C-C: C#CC[CH]O + [CH2]CC=C | 88.2
C-H: C#C[CH]C(O)CCC=C + hydrogen atom, [H] | 91.0
C-H: C#CC[C](O)CCC=C + hydrogen atom, [H] | 95.2
C-O: C#CC[CH]CCC=C + hydroxyl radical, [OH] | 97.9
C-C: C#CCC(O)C[CH2] + vinyl radical, [CH]=C | 100.4
C-H: C#CCC(O)[CH]CC=C + hydrogen atom, [H] | 100.9
O-H: C#CCC([O])CCC=C + hydrogen atom, [H] | 107.7
C-H: C#CCC(O)CC[C]=C + hydrogen atom, [H] | 108.0
C-H: [CH]=CCCC(O)CC#C + hydrogen atom, [H] | 111.3
C-C: [C]#C + [CH2]C(O)CCC=C | 127.3
C-H: [C]#CCC(O)CCC=C + hydrogen atom, [H] | 133.3